Computed positions (Å) and forces (eV/Å, ±0.009), distorted molecules. Atoms in the order of the SMILES, hydrogens last

## N#Cc1ccc(C/C=C/c2ccco2)cc1

Energy above the relaxed shape: 3.566 eV

27
positions, forces
N -0.502 6.008 0.541 0.381 -3.022 1.107
C -0.374 4.871 0.872 -0.246 2.650 -1.334
C -0.269 3.470 1.124 -1.180 -4.173 0.269
C 0.966 2.742 1.381 -5.572 0.863 -0.276
C 0.918 1.405 1.702 4.734 2.382 -0.495
C -0.189 0.690 1.755 1.908 -4.209 0.584
C -0.048 -0.798 1.984 -3.941 0.170 0.388
C 0.090 -1.681 0.812 -0.576 10.446 -4.303
C 0.044 -1.129 -0.480 1.277 -6.144 1.868
C 0.270 -2.055 -1.653 -1.007 2.107 2.963
C 0.364 -1.688 -2.934 -0.255 -2.439 -2.324
C 0.437 -2.927 -3.750 1.139 -2.382 4.621
C 0.548 -3.961 -2.706 -1.403 4.973 -1.083
O 0.314 -3.368 -1.370 1.010 -1.178 -3.868
C -1.347 1.253 1.538 -2.097 4.019 -1.838
C -1.468 2.582 1.104 0.330 3.343 1.094
H 1.732 3.365 1.274 3.894 1.627 0.004
H 1.914 0.995 1.845 -0.300 -0.504 0.110
H 0.724 -1.029 2.604 2.269 -0.255 2.131
H -1.001 -1.045 2.564 1.114 -0.251 -0.599
H 0.010 -2.603 0.792 -0.272 -8.708 0.867
H 0.035 -0.150 -0.671 -0.096 3.661 -0.673
H 0.210 -0.728 -3.324 0.052 1.168 -0.220
H 0.603 -3.199 -4.798 -0.225 0.651 0.556
H 0.500 -4.990 -2.804 0.078 -1.709 0.302
H -2.190 0.703 1.593 -2.743 -1.717 0.133
H -2.480 3.132 0.990 1.727 -1.369 0.016

## O=C(O)[C@@H]1COC(=O)[C@H]1Cl

Energy above the relaxed shape: 0.472 eV

15
positions, forces
O -0.638 0.622 2.145 0.003 -0.008 -0.022
C -0.802 0.998 1.015 0.020 -0.009 0.053
O -1.650 1.979 0.673 -0.014 0.008 -0.013
C -0.128 0.398 -0.190 -0.020 -0.056 -0.064
C -0.840 -0.881 -0.655 -0.052 0.131 0.087
O 0.171 -1.665 -1.300 0.901 -0.032 0.011
C 1.410 -1.279 -0.901 4.677 -2.757 -2.156
O 2.511 -1.838 -1.332 -5.856 2.933 2.268
C 1.254 -0.145 0.107 0.312 -0.169 -0.151
Cl 2.542 1.047 -0.013 -0.018 0.014 0.015
H -2.065 2.288 1.489 0.008 0.001 -0.011
H -0.086 1.122 -1.001 0.000 0.005 -0.009
H -1.236 -1.441 0.192 0.018 -0.023 -0.015
H -1.628 -0.692 -1.378 0.014 -0.020 -0.010
H 1.282 -0.567 1.112 0.008 -0.018 0.016

## C=CCC1=CCC[C@H]1c1ccc(C(F)(F)F)cc1

Energy above the relaxed shape: 3.972 eV

33
positions, forces
C -0.629 2.989 -1.062 6.756 3.996 2.951
C -1.380 2.160 -1.579 -5.276 -5.154 -2.987
C -0.939 0.757 -2.052 -5.498 0.872 1.239
C -1.691 -0.325 -1.230 0.801 1.562 -2.340
C -2.588 -1.233 -1.645 4.292 1.589 10.735
C -3.005 -2.064 -0.472 -2.565 1.805 1.693
C -1.941 -1.722 0.621 -1.345 -2.864 0.858
C -1.448 -0.368 0.186 3.941 -1.565 3.105
C 0.106 -0.317 0.589 -0.166 2.395 0.944
C 0.576 0.634 1.619 -2.774 -3.149 -3.356
C 1.866 0.735 1.899 4.673 2.890 3.168
C 2.902 0.017 1.255 -4.988 -1.420 -0.852
C 4.315 0.030 1.515 -1.674 7.771 0.025
F 4.911 0.896 0.589 0.116 -1.217 0.024
F 4.881 -1.047 1.524 2.857 -4.433 0.303
F 4.477 0.766 2.656 0.732 -1.073 0.503
C 2.358 -0.894 0.329 7.539 -0.708 -0.393
C 1.123 -1.038 -0.054 -5.218 0.377 0.049
H 0.497 2.783 -0.975 -1.700 0.314 0.063
H -0.948 3.929 -0.686 -0.215 0.695 0.118
H -2.453 2.435 -1.699 0.718 -0.570 0.069
H 0.060 0.770 -1.972 3.617 -0.660 0.062
H -1.342 0.688 -3.025 0.267 -0.327 -1.482
H -2.904 -1.344 -2.477 -3.836 -1.343 -10.417
H -4.104 -1.757 -0.085 2.202 -0.437 -0.865
H -3.108 -3.084 -0.690 0.094 -1.512 -0.269
H -1.186 -2.556 0.576 -0.227 1.104 -0.231
H -2.340 -1.851 1.694 0.427 0.720 -1.597
H -1.893 0.342 0.837 -0.683 1.231 -0.026
H -0.144 1.194 2.122 -0.965 0.925 0.763
H 2.166 1.531 2.734 -0.561 -1.855 -1.876
H 3.162 -1.503 -0.221 -1.322 0.704 0.754
H 0.831 -1.720 -0.807 -0.016 -0.659 -0.735